# Enthalpies of homolysis of CC(C)(C)C1CCN([N+](=O)[O-])C(=O)C1 (computed, gas phase, 298.15 K, ±2 kJ/mol)

bond	radicals formed	enthalpy of homolysis (kJ/mol)
N-N	CC(C)(C)C1CC[N]C(=O)C1 + O=[N+][O-]	188.2
C-C	tert-butyl radical, C[C](C)C + O=C1C[CH]CCN1[N+](=O)[O-]	353.7
C-C	methyl radical, [CH3] + C[C](C)C1CCN([N+](=O)[O-])C(=O)C1	361.1
C-H	CC(C)(C)C1[CH]C(=O)N([N+](=O)[O-])CC1 + hydrogen atom, [H]	389.2
C-H	CC(C)(C)C1C[CH]N([N+](=O)[O-])C(=O)C1 + hydrogen atom, [H]	398.9
C-H	CC(C)(C)[C]1CCN([N+](=O)[O-])C(=O)C1 + hydrogen atom, [H]	408.5
C-H	CC(C)(C)C1[CH]CN([N+](=O)[O-])C(=O)C1 + hydrogen atom, [H]	419.6
C-H	[CH2]C(C)(C)C1CCN([N+](=O)[O-])C(=O)C1 + hydrogen atom, [H]	426.6